**Tautomeric equilibria, computed (gas phase, 298.15 K, from a machine-learned potential, ±1.4 kJ/mol)**

| tautomer A | tautomer B | ΔH (A to B) (kJ/mol) | ΔG (A to B) (kJ/mol) |
| --- | --- | --- | --- |
| CCC(Br)=[N+]([O-])O | CCC(Br)[N+](=O)[O-] | -54 | -54 |
| C=C(O)OCCCBr | CC(=O)OCCCBr | -108 | -110 |
| Fc1cc(=S)[nH][nH]1 | Fc1cc(S)n[nH]1 | -42 | -45 |
| FC1=NN=C(S)C1 | Fc1cc(S)n[nH]1 | -52 | -53 |
| FC1=NNC(=S)C1 | Fc1cc(S)n[nH]1 | -17 | -18 |
| Fc1cc(S)[nH]n1 | Fc1cc(S)n[nH]1 | 15 | 14 |
| S=C1CN=CO1 | Sc1cnco1 | -13 | -15 |
| N=C(O)C1CC(S)CO1 | NC(=O)C1CC(S)CO1 | -53 | -56 |
| NC(O)=C1CC(S)CO1 | NC(=O)C1CC(S)CO1 | -105 | -104 |
| CP(C)NC(=O)N=CO | CP(C)NC(=O)NC=O | -35 | -37 |
| CP(C)N=C(O)NC=O | CP(C)NC(=O)NC=O | -64 | -63 |
| CP(C)NC(O)=NC=O | CP(C)NC(=O)NC=O | -47 | -48 |
| CP(C)N=C(O)N=CO | CP(C)NC(=O)NC=O | -91 | -92 |
| C=C(O)C=C(O)F | CC(=O)CC(=O)F | -108 | -114 |
| CC(=O)C=C(O)F | CC(=O)CC(=O)F | -21 | -27 |
| CC(O)=CC(=O)F | CC(=O)CC(=O)F | 15 | 9 |
| C=C(O)CC(=O)F | CC(=O)CC(=O)F | -44 | -48 |
| OC(Br)=CC1CC1 | O=C(Br)CC1CC1 | -79 | -75 |